## Tautomers, calculated (gas phase, 298.15 K, ±0.4 kcal/mol)

tautomer A: tautomer B | ΔH (A to B) (kcal/mol) | ΔG (A to B) (kcal/mol)
COC(O)=C1OCC1F: COC(=O)C1OCC1F | -26.5 | -25.8
CCC=C(O)NCSC: CCCC(=O)NCSC | -26.0 | -26.2
CCCC(O)=NCSC: CCCC(=O)NCSC | -13.2 | -13.5
C=C(O)CCC(O)CO: CC(=O)CCC(O)CO | -12.5 | -13.1
CC(O)=CCC(O)CO: CC(=O)CCC(O)CO | -9.0 | -9.2